Electron affinities of radicals, computed (gas phase, 298.15 K, ±2 kJ/mol)

| radical | anion | electron affinity (kJ/mol) |
| --- | --- | --- |
| CS(=O)(=O)[C]1CCCCN1 | CS(=O)(=O)[C-]1CCCCN1 | 119 |
| FC(F)(F)C[N]CC1CC1 | FC(F)(F)C[N-]CC1CC1 | 140 |
| [O]OCCCF | [O-]OCCCF | 149 |
| C=CCNC(=O)[CH]OC(C)=O | C=CCNC(=O)[CH-]OC(C)=O | 159 |
| COC(=O)[CH]c1cccc(-c2ccc(C)cc2)c1 | COC(=O)[CH-]c1cccc(-c2ccc(C)cc2)c1 | 198 |
| [CH2]S(=O)(=O)C1CCCCN1 | [CH2-]S(=O)(=O)C1CCCCN1 | 221 |
| [CH2]C(=O)OCC(=O)NCC=C | C=CCNC(=O)COC([CH2-])=O | 231 |
| NC(=O)C1=Cc2ccccc2[N]1 | NC(=O)c1cc2ccccc2[n-]1 | 278 |
| C=CC[N]C(=O)COC(C)=O | C=CC[N-]C(=O)COC(C)=O | 296 |
| [NH]C(=O)c1cc2ccccc2[nH]1 | [NH-]C(=O)c1cc2ccccc2[nH]1 | 318 |
| [C]#CC1CCCC([N+](=O)[O-])O1 | [C-]#CC1CCCC([N+](=O)[O-])O1 | 346 |